**Computed tautomers (isolated molecules, 298.15 K, machine-learned potential, ±0.03 eV)**

tautomer A	tautomer B	ΔH (A to B) (eV)	ΔG (A to B) (eV)
CC(=O)OC(C)NC(=O)c1ccccc1	C=C(O)OC(C)N=C(O)c1ccccc1	1.621	1.664
CC(=O)OC(C)NC(=O)c1ccccc1	C=C(O)OC(C)NC(=O)c1ccccc1	1.141	1.162
CC(=O)OC(C)NC(=O)c1ccccc1	CC(=O)OC(C)N=C(O)c1ccccc1	0.412	0.440
CN(C)C(Oc1nn[nH]c1[N+](=O)[O-])n1nnc(CO)n1	CN(C)C(OC1=NN=NC1=[N+]([O-])O)n1nnc(CO)n1	0.818	0.809
CN(C)C(Oc1nn[nH]c1[N+](=O)[O-])n1nnc(CO)n1	CN(C)C(OC1=NN=NC1[N+](=O)[O-])n1nnc(CO)n1	0.837	0.814
CN(C)C(Oc1nn[nH]c1[N+](=O)[O-])n1nnc(CO)n1	CN(C)C(Oc1n[nH]nc1[N+](=O)[O-])n1nnc(CO)n1	-0.125	-0.132
CN(C)C(Oc1nn[nH]c1[N+](=O)[O-])n1nnc(CO)n1	CN(C)C(Oc1[nH]nnc1[N+](=O)[O-])n1nnc(CO)n1	0.022	0.027
C#Cc1cc(OC)cc(C(N)=O)c1	C#Cc1cc(OC)cc(C(=N)O)c1	0.515	0.528
CC(=O)NN1CCOC(C(F)(F)F)C1	CC(O)=NN1CCOC(C(F)(F)F)C1	0.157	0.194
CC(=O)NN1CCOC(C(F)(F)F)C1	C=C(O)NN1CCOC(C(F)(F)F)C1	0.917	0.959